Computed electron affinities of radicals (isolated molecules, 298.15 K, ±2 kJ/mol)

radical: anion; electron affinity (kJ/mol)
- O=[N+]([O-])c1cccc([S])n1: O=[N+]([O-])c1cccc([S-])n1; 309.8
- [O]Cc1cccc(C(F)(F)F)n1: [O-]Cc1cccc(C(F)(F)F)n1; 240.3
- [O]Cc1cccc(C2CC2)n1: [O-]Cc1cccc(C2CC2)n1; 198.8
- [O]Cc1cccc(Cc2ccccc2)n1: [O-]Cc1cccc(Cc2ccccc2)n1; 215.9